Computed effects of one substituent (gas phase, 298.15 K, ±0.4 kcal/mol):

Bond dissociation enthalpy:

substituent: molecule; product; bond dissociation enthalpy (kcal/mol)
- ethyl: CCC(C)CCBr; CCC(C)[CH]CBr + [H]; 95.5
- dimethoxyphosphoryl: COP(=O)(OC)C(C)CCBr; COP(=O)(OC)C(C)[CH]CBr + [H]; 95.7
- methylthio: CSC(C)CCBr; CSC(C)[CH]CBr + [H]; 95.9
- mercapto: CC(S)CCBr; CC(S)[CH]CBr + [H]; 96.0
- H: CCCCBr; CC[CH]CBr + [H]; 96.0
- chloro: CC(Cl)CCBr; CC(Cl)[CH]CBr + [H]; 97.3
- cyano: CC(C#N)CCBr; CC(C#N)[CH]CBr + [H]; 98.2
- phenyl: CC(CCBr)c1ccccc1; CC([CH]CBr)c1ccccc1 + [H]; 98.4

- vinyl: C=CC(Cl)CC; C=C[CH]CC + [Cl]; 71.3
- 4-chlorophenyl: CCC(Cl)c1ccc(Cl)cc1; CC[CH]c1ccc(Cl)cc1 + [Cl]; 72.6
- formyl: CCC(Cl)C=O; CC[CH]C=O + [Cl]; 73.9
- nitro: CCC(Cl)[N+](=O)[O-]; CC[CH][N+](=O)[O-] + [Cl]; 77.0
- silyl: CCC([SiH3])Cl; CC[CH][SiH3] + [Cl]; 81.1
- amino: CCC(N)Cl; CC[CH]N + [Cl]; 83.9
- carboxymethyl: CCC(Cl)CC(=O)O; CC[CH]CC(=O)O + [Cl]; 85.1
- aminomethyl: CCC(Cl)CN; CC[CH]CN + [Cl]; 87.0

Deprotonation enthalpy:

substituent: molecule; product; deprotonation enthalpy (kcal/mol)
- acetyl: CC(=O)CC(=O)NC[N+](=O)[O-]; CC(=O)[CH-]C(=O)NC[N+](=O)[O-]; 329.7
- dimethoxyphosphoryl: COP(=O)(CC(=O)NC[N+](=O)[O-])OC; COP(=O)([CH-]C(=O)NC[N+](=O)[O-])OC; 338.7
- phenyl: O=C(Cc1ccccc1)NC[N+](=O)[O-]; O=C([CH-]c1ccccc1)NC[N+](=O)[O-]; 350.0
- tert-butyl: CC(C)(C)CC(=O)NC[N+](=O)[O-]; CC(C)(C)[CH-]C(=O)NC[N+](=O)[O-]; 360.2
- cyclopropyl: O=C(CC1CC1)NC[N+](=O)[O-]; O=C([CH-]C1CC1)NC[N+](=O)[O-]; 360.6
- isopropyl: CC(C)CC(=O)NC[N+](=O)[O-]; CC(C)[CH-]C(=O)NC[N+](=O)[O-]; 361.4
- methoxy: COCC(=O)NC[N+](=O)[O-]; CO[CH-]C(=O)NC[N+](=O)[O-]; 363.0
- amino: NCC(=O)NC[N+](=O)[O-]; N[CH-]C(=O)NC[N+](=O)[O-]; 363.7